# Computed conformers of C[C@H](B(O)O)[C@H]1CC[C@]2([C@](C)(Cl)CNN)[C@H]1[C@H]2C (gas phase, atoms numbered as in the SMILES, hydrogens last, ±0.1 kcal/mol)

conformer: shape | relative energy (kcal/mol)
1: C1-C2-B3-O4 -40°; C2-B3-O4-H23 179°; C2-B3-O5-H24 2°; C1-C2-C6-C7 60°; C8-C9-C10-C11 -172° | 0.00
2: C1-C2-B3-O4 -38°; C2-B3-O4-H23 180°; C2-B3-O5-H24 4°; C1-C2-C6-C7 58°; C8-C9-C10-C11 -58° | 1.60
3: C1-C2-B3-O4 -24°; C2-B3-O4-H23 2°; C2-B3-O5-H24 5°; C1-C2-C6-C7 63°; C8-C9-C10-C11 -45° | 2.55
4: C1-C2-B3-O4 -70°; C2-B3-O4-H23 179°; C2-B3-O5-H24 -179°; C1-C2-C6-C7 -180°; C8-C9-C10-C11 -162° | 4.86
5: C1-C2-B3-O4 120°; C2-B3-O4-H23 180°; C2-B3-O5-H24 180°; C1-C2-C6-C7 180°; C8-C9-C10-C11 -42° | 6.11